Reaction energies, calculated (isolated molecules, 298.15 K, from a machine-learned potential, ±3 kJ/mol)

reaction: type | reaction enthalpy (kJ/mol) | Gibbs energy of reaction (kJ/mol)
- CS(=O)(=O)OCCCCCl + ClCl → O=S(=O)(CCl)OCCCCCl + Cl: chlorination of a saturated carbon | -90.3 | -87.2
- CS(=O)(=O)OCCCCCl → C=CCCOS(C)(=O)=O + Cl: loss of hydrogen chloride | 67.5 | 21.1
- CS(=O)(=O)OCCCCCl + N → NCCCCCl + CS(=O)(=O)O: exchange of methylsulfonyloxy for amino | 11.9 | 1.8
- CS(=O)(=O)OCCCCCl + O → CS(=O)(=O)OCCCCO + Cl: exchange of chlorine for hydroxyl | 28.7 | 31.1
- CS(=O)(=O)OCCCCCl + C → CCCOS(C)(=O)=O + CCCl: exchange of groups with methane | 14.2 | 0.7
- CS(=O)(=O)OCCCCCl + C → CCCCCl + COS(C)(=O)=O: exchange of groups with methane | 27.8 | 12.5
- CS(=O)(=O)OCCCCCl + O → CS(=O)(=O)O + OCCCCCl: hydrolysis of the sulfonate or sulfate | 22.9 | 13.6
- CS(=O)(=O)OCCCCCl + ClCl → CS(=O)(=O)OCCCC(Cl)Cl + Cl: chlorination of a saturated carbon | -113.9 | -111.2
- CS(=O)(=O)OCCCCN + ClCl → CS(=O)(=O)OCCCC(N)Cl + Cl: chlorination of a saturated carbon | -152.1 | -150.0
- CS(=O)(=O)OCCCCN + C → CCCN + CCOS(C)(=O)=O: exchange of groups with methane | 15.6 | -0.3
- CS(=O)(=O)OCCCCN + O → CS(=O)(=O)O + NCCCCO: hydrolysis of the sulfonate or sulfate | 12.9 | 6.3
- CS(=O)(=O)OCCCCN + ClCl → CS(=O)(=O)OCCC(Cl)CN + Cl: chlorination of a saturated carbon | -132.8 | -131.2
- CS(=O)(=O)OCCCCN + N → NCCCCN + CS(=O)(=O)O: exchange of methylsulfonyloxy for amino | 16.1 | 4.6
- CS(=O)(=O)OCCCCN + C → CCCOS(C)(=O)=O + CCN: exchange of groups with methane | 15.3 | 1.3
- CSCCCCC#N + O → CSCCCCC(N)=O: addition of water to the C≡N bond | -69.3 | -25.3
- CSCCCCC#N + ClCl → CSCCCC(Cl)C#N + Cl: chlorination of a saturated carbon | -100.9 | -97.8
- CSCCCCC#N + ClCl → CSCC(Cl)CCC#N + Cl: chlorination of a saturated carbon | -125.1 | -123.8
- CSCCCCC#N + C → CCCC#N + CCSC: exchange of groups with methane | 13.1 | 2.4
- CSCCCCC#N + C → CCCCC#N + CSC: exchange of groups with methane | 14.7 | 5.5
- CSCCCCC#N + OO → CS(=O)CCCCC#N + O: oxidation of the sulfur atom with hydrogen peroxide | -223.5 | -215.4
- CSCCCCC(=O)OO + [H][H] → CSCCCCC(=O)O + O: reduction of the hydroperoxide with hydrogen | -327.0 | -339.6
- CSCCCCC(=O)OO + CSC → CSCCCCC(=O)O + CS(C)=O: oxidation of dimethyl sulfide by the hydroperoxide | -199.4 | -201.2
- CSCCCCC(=O)OO + OO → CS(=O)CCCCC(=O)OO + O: oxidation of the sulfur atom with hydrogen peroxide | -222.6 | -214.2
- CSCCCCC(=O)OO + ClCl → O=C(CCCCSCCl)OO + Cl: chlorination of a saturated carbon | -112.8 | -109.6
- CSCCCCC(=O)OO + C → CCCC(=O)OO + CCSC: exchange of groups with methane | 11.6 | 0.1
- CSCCCCC(=O)OO + ClCl → CSC(Cl)CCCC(=O)OO + Cl: chlorination of a saturated carbon | -122.3 | -119.3
- CSCCCCC(=O)OO + C → CC(=O)OO + CCCCSC: exchange of groups with methane | 11.7 | -3.2
- CSCCCCC(C)C + C → CC + CCCCCCSC: exchange of groups with methane | 16.7 | 12.2
- CSCCCCC(C)C + ClCl → CSCCCCC(C)(C)Cl + Cl: chlorination of a saturated carbon | -141.4 | -134.3
- CSCCCCC(C)C + ClCl → CSCC(Cl)CCC(C)C + Cl: chlorination of a saturated carbon | -135.7 | -129.8
- CSCCCCC(C)C + C → CCCC(C)C + CCSC: exchange of groups with methane | 12.1 | 2.6
- CSCCCCC(C)C + OO → CC(C)CCCCS(C)=O + O: oxidation of the sulfur atom with hydrogen peroxide | -221.6 | -214.7
- CSCCCCC(F)(F)F + C → CCCCC(F)(F)F + CSC: exchange of groups with methane | 11.9 | 3.9
- CSCCCCC(F)(F)F + OO → CS(=O)CCCCC(F)(F)F + O: oxidation of the sulfur atom with hydrogen peroxide | -220.8 | -213.9
- CSCCCCC(F)(F)F + ClCl → FC(F)(F)CCCCSCCl + Cl: chlorination of a saturated carbon | -114.5 | -107.3
- CSCCCCC(F)(F)F + ClCl → CSC(Cl)CCCC(F)(F)F + Cl: chlorination of a saturated carbon | -126.8 | -122.8
- CSCCCCC(F)(F)F + C → CCCC(F)(F)F + CCSC: exchange of groups with methane | 10.4 | 0.8